Isomers of C8H13NO2, computed (gas phase, 298.15 K, ±0.2 kcal/mol):

isomer: enthalpy above the lowest of these (kcal/mol)
- O/N=C(\CC1CCC1)[C@@H]1CO1: 0.0
- O/N=C(/CC1CCC1)[C@@H]1CO1: 0.2